Calculated enthalpies of homolysis (isolated molecules, 298.15 K, ±0.02 eV):

ON1CCN(F)CC1:

bond: radicals formed | enthalpy of homolysis (eV)
N-O: [OH] (hydroxyl radical) + FN1CC[N]CC1 | 2.708
F-N: ON1CC[N]CC1 + [F] (fluorine atom) | 3.075
O-H: [O]N1CCN(F)CC1 + [H] (hydrogen atom) | 3.274
C-H: ON1[CH]CN(F)CC1 + [H] (hydrogen atom) | 4.183
C-H: ON1C[CH]N(F)CC1 + [H] (hydrogen atom) | 4.226

CC(=O)CC(C)=NO:

N-O: CC(=[N])CC(C)=O + [OH] (hydroxyl radical) | 2.710
C-C: C[C]=O (acetyl radical) + [CH2]C(C)=NO | 3.038
C-H: CC(=O)[CH]C(C)=NO + [H] (hydrogen atom) | 3.664
C-C: [CH3] (methyl radical) + CC(C[C]=O)=NO | 3.689
O-H: CC(=O)CC(C)=N[O] + [H] (hydrogen atom) | 3.704
C-H: [CH2]C(CC(C)=O)=NO + [H] (hydrogen atom) | 3.903
C-C: [CH2]C(C)=O + C[C]=NO | 3.923
C-H: [CH2]C(=O)CC(C)=NO + [H] (hydrogen atom) | 4.161
C-C: CC(=O)C[C]=NO + [CH3] (methyl radical) | 4.269

C#CC(C)CC(C)(C)C:

C-C: C#C[CH]CC(C)(C)C + [CH3] (methyl radical) | 3.289
C-C: C#C[CH]C + [CH2]C(C)(C)C | 3.297
C-C: C#CC(C)C[C](C)C + [CH3] (methyl radical) | 3.693
C-H: C#C[C](C)CC(C)(C)C + [H] (hydrogen atom) | 3.701
C-C: C#CC([CH2])C + C[C](C)C (tert-butyl radical) | 3.726
C-H: C#CC(C)[CH]C(C)(C)C + [H] (hydrogen atom) | 4.302
C-H: C#CC(C)CC([CH2])(C)C + [H] (hydrogen atom) | 4.410
C-H: C#CC([CH2])CC(C)(C)C + [H] (hydrogen atom) | 4.451
C-C: [C]#C + C[CH]CC(C)(C)C | 5.288
C-H: [C]#CC(C)CC(C)(C)C + [H] (hydrogen atom) | 5.752

C=C=CC:

C-C: [CH]=C=C + [CH3] (methyl radical) | 3.467
C-H: C=C=[C]C + [H] (hydrogen atom) | 3.794
C-H: [CH2]C=C=C + [H] (hydrogen atom) | 3.857
C-H: [CH]=C=CC + [H] (hydrogen atom) | 3.893